**Vibrations, calculated (gas phase, harmonic)**

C#C/C=C\CO[C@@H](C=C)C=O, C9H10O2

Harmonic vibrations (cm^-1): 28, 36, 70, 85, 123, 140, 212, 213, 260, 331, 361, 376, 406, 510, 558, 625, 638, 641, 656, 667, 776, 890, 921, 953, 958, 989, 1004, 1020, 1043, 1085, 1095, 1112, 1168, 1243, 1276, 1310, 1321, 1358, 1380, 1397, 1435, 1445, 1506, 1664, 1689, 1784, 2159, 2924, 3026, 3033, 3110, 3161, 3173, 3180, 3192, 3259, 3459
Zero-point energy: 103.6 kcal/mol
Entropy at 298.15 K (vibrations below 60 cm^-1 counted as 60): 455.1 J/(mol K)
Rotational constants (GHz): 1.551, 0.809, 0.609

C=C(C)CO/C=C\N, C6H11NO

Harmonic vibrations (cm^-1): 7, 57, 95, 176, 182, 232, 319, 368, 394, 416, 524, 563, 684, 692, 737, 751, 836, 875, 926, 961, 985, 1015, 1059, 1079, 1097, 1142, 1207, 1295, 1319, 1327, 1385, 1416, 1428, 1456, 1484, 1498, 1504, 1650, 1708, 1743, 3027, 3035, 3093, 3100, 3133, 3141, 3206, 3230, 3230, 3548, 3653
Zero-point energy: 102.9 kcal/mol
Entropy at 298.15 K (vibrations below 60 cm^-1 counted as 60): 400.2 J/(mol K)
Rotational constants (GHz): 4.498, 0.999, 0.963

C=CC[C@@H](Cl)N=O, C4H6ClNO

Harmonic vibrations (cm^-1): 60, 81, 113, 226, 252, 316, 401, 510, 642, 685, 725, 809, 919, 947, 972, 1017, 1055, 1130, 1226, 1237, 1294, 1326, 1357, 1458, 1478, 1621, 1699, 3045, 3090, 3111, 3147, 3159, 3242
Zero-point energy: 60.5 kcal/mol
Entropy at 298.15 K (vibrations below 60 cm^-1 counted as 60): 370.6 J/(mol K)
Rotational constants (GHz): 2.921, 1.664, 1.339

NC(=O)/C(O)=C/C(=O)Cc1ccccc1, C11H11NO3

Harmonic vibrations (cm^-1): 16, 27, 35, 68, 134, 140, 146, 217, 283, 290, 318, 364, 403, 410, 474, 477, 528, 541, 566, 627, 630, 652, 705, 725, 771, 788, 837, 858, 861, 891, 917, 922, 936, 968, 989, 1007, 1019, 1050, 1095, 1103, 1124, 1147, 1174, 1200, 1222, 1256, 1307, 1333, 1364, 1373, 1422, 1445, 1479, 1489, 1532, 1612, 1634, 1651, 1660, 1702, 1775, 3061, 3126, 3174, 3175, 3189, 3199, 3205, 3210, 3237, 3609, 3751
Zero-point energy: 128.1 kcal/mol
Entropy at 298.15 K (vibrations below 60 cm^-1 counted as 60): 489.7 J/(mol K)
Rotational constants (GHz): 1.060, 0.316, 0.278

O=C(c1ccc(Cl)cc1)[C@@H]1CCC[C@@H]2CSC[C@@H]2CC1, C17H21ClOS

Harmonic vibrations (cm^-1): 23, 31, 48, 81, 86, 109, 123, 152, 172, 188, 233, 236, 262, 276, 301, 323, 338, 377, 386, 414, 419, 450, 475, 487, 511, 536, 550, 634, 639, 685, 718, 722, 745, 765, 775, 808, 824, 834, 844, 851, 864, 892, 918, 920, 944, 973, 982, 998, 1003, 1032, 1036, 1041, 1058, 1060, 1101, 1109, 1113, 1120, 1122, 1141, 1162, 1176, 1188, 1199, 1214, 1234, 1253, 1255, 1270, 1281, 1302, 1311, 1314, 1324, 1333, 1348, 1353, 1357, 1368, 1388, 1399, 1404, 1414, 1416, 1430, 1482, 1490, 1492, 1492, 1495, 1503, 1517, 1527, 1614, 1638, 1738, 3008, 3012, 3021, 3031, 3036, 3042, 3047, 3054, 3057, 3063, 3065, 3072, 3079, 3085, 3096, 3112, 3114, 3198, 3205, 3216, 3218
Zero-point energy: 217.8 kcal/mol
Entropy at 298.15 K (vibrations below 60 cm^-1 counted as 60): 575.0 J/(mol K)
Rotational constants (GHz): 0.540, 0.120, 0.107

O=C(c1ccc(Cl)cc1)[C@@H]1CCC[C@@H]2CSC[C@H]2CC1, C17H21ClOS

Harmonic vibrations (cm^-1): 23, 28, 47, 83, 91, 108, 128, 156, 182, 184, 213, 251, 274, 278, 300, 328, 341, 358, 382, 403, 416, 441, 478, 485, 489, 520, 540, 594, 638, 683, 718, 738, 744, 754, 768, 790, 807, 842, 853, 859, 866, 903, 914, 933, 944, 973, 981, 1002, 1010, 1014, 1033, 1054, 1065, 1078, 1086, 1120, 1121, 1124, 1135, 1150, 1158, 1167, 1195, 1200, 1222, 1241, 1252, 1262, 1272, 1280, 1290, 1314, 1324, 1328, 1336, 1351, 1359, 1363, 1391, 1396, 1399, 1405, 1409, 1419, 1430, 1483, 1490, 1492, 1495, 1497, 1500, 1516, 1527, 1614, 1638, 1738, 2992, 3011, 3017, 3024, 3036, 3038, 3047, 3049, 3052, 3060, 3065, 3070, 3080, 3088, 3097, 3112, 3116, 3195, 3205, 3215, 3218
Zero-point energy: 217.8 kcal/mol
Entropy at 298.15 K (vibrations below 60 cm^-1 counted as 60): 574.3 J/(mol K)
Rotational constants (GHz): 0.430, 0.147, 0.120